Vibrations, computed (isolated molecules, harmonic)

**N#C[C@@H]1C[C@@H](B(O)O)OC[C@@H]1N[C@@H](O)c1cn[nH]n1, C9H14BN5O4**

Vibrational wavenumbers, cm⁻¹: 25, 30, 42, 48, 78, 86, 98, 128, 172, 181, 206, 218, 247, 267, 319, 344, 364, 391, 400, 443, 458, 485, 504, 509, 536, 543, 599, 633, 653, 670, 683, 694, 718, 753, 792, 845, 867, 886, 914, 926, 990, 993, 1013, 1021, 1027, 1066, 1084, 1090, 1109, 1123, 1141, 1153, 1168, 1183, 1204, 1224, 1228, 1253, 1266, 1276, 1309, 1333, 1337, 1342, 1352, 1374, 1387, 1410, 1414, 1419, 1424, 1445, 1474, 1476, 1496, 1506, 1513, 1571, 2288, 2960, 3000, 3016, 3045, 3048, 3076, 3099, 3099, 3294, 3494, 3679, 3818, 3821, 3900
Zero-point energy: 685.4 kJ/mol
Entropy at 298.15 K (vibrations below 60 cm^-1 counted as 60): 569.6 J/(mol K)
Rotational constants (GHz): 0.679, 0.198, 0.177

**N#C[C@@H]1C[C@@H](B(O)O)OC[C@H]1N[C@@H](O)c1cn[nH]n1, C9H14BN5O4**

Vibrational wavenumbers, cm⁻¹: 25, 28, 43, 48, 69, 82, 109, 126, 156, 184, 212, 225, 247, 273, 298, 321, 356, 384, 403, 432, 457, 482, 505, 536, 561, 576, 582, 613, 646, 672, 687, 720, 752, 802, 817, 851, 865, 880, 899, 935, 947, 994, 1018, 1023, 1027, 1057, 1058, 1075, 1088, 1101, 1147, 1153, 1168, 1172, 1212, 1216, 1239, 1246, 1267, 1276, 1312, 1313, 1335, 1341, 1344, 1364, 1387, 1387, 1406, 1422, 1432, 1436, 1464, 1485, 1499, 1506, 1520, 1573, 2287, 2970, 3017, 3017, 3055, 3070, 3083, 3114, 3149, 3291, 3502, 3678, 3785, 3806, 3857
Zero-point energy: 685.2 kJ/mol
Entropy at 298.15 K (vibrations below 60 cm^-1 counted as 60): 571.5 J/(mol K)
Rotational constants (GHz): 0.569, 0.201, 0.175

**N#C[C@@H]1C[C@@H](Br)C[C@@H](F)C[C@H]1C(F)(F)F, C9H10BrF4N**

Vibrational wavenumbers, cm⁻¹: 35, 58, 94, 97, 126, 134, 167, 186, 214, 240, 272, 286, 334, 349, 375, 412, 460, 463, 515, 529, 588, 591, 647, 698, 775, 814, 845, 890, 918, 926, 968, 1020, 1049, 1062, 1097, 1121, 1137, 1156, 1180, 1209, 1225, 1232, 1257, 1276, 1303, 1315, 1325, 1328, 1345, 1380, 1382, 1408, 1415, 1417, 1443, 1490, 1493, 1514, 2290, 3046, 3054, 3062, 3068, 3076, 3078, 3102, 3118, 3121, 3127
Zero-point energy: 488.8 kJ/mol
Entropy at 298.15 K (vibrations below 60 cm^-1 counted as 60): 504.7 J/(mol K)
Rotational constants (GHz): 0.639, 0.252, 0.237

**N#C[C@@H]1C[C@@H](Br)CN1, C5H7BrN2**

Vibrational wavenumbers, cm⁻¹: 23, 113, 155, 255, 282, 336, 457, 560, 575, 664, 747, 824, 867, 930, 947, 978, 1013, 1055, 1101, 1139, 1210, 1220, 1253, 1267, 1297, 1331, 1357, 1379, 1451, 1489, 1516, 2275, 2985, 3095, 3107, 3133, 3144, 3158, 3552
Zero-point energy: 312.5 kJ/mol
Entropy at 298.15 K (vibrations below 60 cm^-1 counted as 60): 373.7 J/(mol K)
Rotational constants (GHz): 4.304, 0.662, 0.642